**Geometry, computed (isolated molecules, Å, at the energy minimum)**

30
C9H19NO
C 3.797 3.258 2.341
H -3.438 -2.275 0.459
H 3.817 4.128 1.689
H -1.364 -2.675 -0.864
H 0.142 -0.135 -1.720
H 2.671 3.128 0.067
C -3.402 -2.047 -0.609
H 4.797 3.063 2.718
H -5.051 -3.374 -1.102
C 0.716 0.829 0.115
H 0.118 1.730 -0.049
H -1.933 0.283 -0.382
C 0.105 -0.338 -0.645
H 3.155 3.467 3.194
H 0.707 0.624 1.187
H 0.711 -1.234 -0.479
N 2.764 2.194 0.417
C 2.153 1.097 -0.309
H -1.366 -0.842 0.834
C -4.020 -3.190 -1.400
H -3.458 -4.113 -1.251
H 2.200 1.328 -1.374
O 3.349 0.915 2.183
C -1.961 -1.770 -1.011
C -1.333 -0.620 -0.237
H -1.922 -1.548 -2.082
H 2.760 0.211 -0.128
H -3.994 -1.139 -0.750
C 3.290 2.013 1.656
H -4.014 -2.969 -2.468
SMILES: CCCCCCCNC(C)=O